## Reaction energies (calculated, gas phase, 298.15 K, ±0.7 kcal/mol)

reaction: type | ΔH (kcal/mol)
FC(F)C1CC(F)C(Cl)C1 + chlorine, ClCl ⇌ FC1CC(C(F)(F)Cl)CC1Cl + hydrogen chloride, Cl: chlorination of a saturated carbon | -29.9
FC(F)C1CC(F)C(Cl)C1 + chlorine, ClCl ⇌ FC(F)C1CC(F)C(Cl)(Cl)C1 + hydrogen chloride, Cl: chlorination of a saturated carbon | -26.1
FC(F)C1CC(F)C(Cl)C1 + methane, C ⇌ CC1CC(F)C(Cl)C1 + FCF: exchange of groups with methane | 9.3
FC(F)C1CC(F)C(Cl)C1 ⇌ FC1C=CC(C(F)F)C1 + hydrogen chloride, Cl: loss of hydrogen chloride | 14.5
FC(F)C1CC(F)C(Cl)C1 + water, O ⇌ OC1CC(C(F)F)CC1F + hydrogen chloride, Cl: exchange of chlorine for hydroxyl | 4.5
FC(F)C1CC(F)C(Cl)C1 ⇌ FC1=CCC(C(F)F)C1 + hydrogen chloride, Cl: loss of hydrogen chloride | 15.7
C1COCNC2COCCC2C1 + chlorine, ClCl ⇌ ClC1CC2CCCOCNC2CO1 + hydrogen chloride, Cl: chlorination of a saturated carbon | -36.6
C1COCNC2COCCC2C1 + chlorine, ClCl ⇌ ClC1CCC2CCOCC2NCO1 + hydrogen chloride, Cl: chlorination of a saturated carbon | -34.7
COC(=O)c1nc2ccc(C=O)cc2[nH]1 + chlorine, ClCl ⇌ COC(=O)c1nc2c(Cl)cc(C=O)cc2[nH]1 + hydrogen chloride, Cl: chlorination of the aromatic ring | -27.4
COC(=O)c1nc2ccc(C=O)cc2[nH]1 + nitric acid, O[N+](=O)[O-] ⇌ COC(=O)c1nc2ccc(C=O)c([N+](=O)[O-])c2[nH]1 + water, O: nitration of the aromatic ring with nitric acid | -24.8
COC(=O)c1nc2ccc(C=O)cc2[nH]1 + nitric acid, O[N+](=O)[O-] ⇌ COC(=O)c1nc2cc([N+](=O)[O-])c(C=O)cc2[nH]1 + water, O: nitration of the aromatic ring with nitric acid | -24.3
COC(=O)c1nc2ccc(C=O)cc2[nH]1 + methane, C ⇌ methyl formate, COC=O + Cc1nc2ccc(C=O)cc2[nH]1: exchange of groups with methane | 4.6
COC(=O)c1nc2ccc(C=O)cc2[nH]1 + chlorine, ClCl ⇌ O=Cc1ccc2nc(C(=O)OCCl)[nH]c2c1 + hydrogen chloride, Cl: chlorination of a saturated carbon | -27.2
COC(=O)c1nc2ccc(C=O)cc2[nH]1 + methylamine, CN ⇌ CN=Cc1ccc2nc(C(=O)OC)[nH]c2c1 + water, O: imine formation with methylamine | -5.1
COC(=O)c1nc2ccc(C=O)cc2[nH]1 + methanol, CO ⇌ COC(=O)c1nc2ccc(C(O)OC)cc2[nH]1: addition of methanol to the carbonyl group | -8.0
COC(=O)c1nc2ccc(C=O)cc2[nH]1 + water, O ⇌ COC(=O)c1nc2ccc(C(O)O)cc2[nH]1: hydration of the carbonyl group | -3.2
CC(C)C1CCN(S(C)(=O)=O)CC1 + chlorine, ClCl ⇌ CC(C)C1(Cl)CCN(S(C)(=O)=O)CC1 + hydrogen chloride, Cl: chlorination of a saturated carbon | -32.7
CC(C)C1CCN(S(C)(=O)=O)CC1 + methane, C ⇌ CC1CCN(S(C)(=O)=O)CC1 + propane, CCC: exchange of groups with methane | 2.8
CC(C)C1CCN(S(C)(=O)=O)CC1 + chlorine, ClCl ⇌ CC(C)(Cl)C1CCN(S(C)(=O)=O)CC1 + hydrogen chloride, Cl: chlorination of a saturated carbon | -33.0
CC(C)C1CCN(S(C)(=O)=O)CC1 + methane, C ⇌ ethane, CC + CCC1CCN(S(C)(=O)=O)CC1: exchange of groups with methane | 3.2
Cc1nc(Sc2cnnc(S(C)(=O)=O)n2)c(O)s1 + hydrogen peroxide, OO ⇌ Cc1nc(S(=O)c2cnnc(S(C)(=O)=O)n2)c(O)s1 + water, O: oxidation of the sulfur atom with hydrogen peroxide | -41.7
Cc1nc(Sc2cnnc(S(C)(=O)=O)n2)c(O)s1 + nitric acid, O[N+](=O)[O-] ⇌ Cc1nc(Sc2nc(S(C)(=O)=O)nnc2[N+](=O)[O-])c(O)s1 + water, O: nitration of the aromatic ring with nitric acid | -20.1
Cc1nc(Sc2cnnc(S(C)(=O)=O)n2)c(O)s1 + chlorine, ClCl ⇌ Cc1nc(Sc2nc(S(C)(=O)=O)nnc2Cl)c(O)s1 + hydrogen chloride, Cl: chlorination of the aromatic ring | -28.3
Cc1nc(Sc2cnnc(S(C)(=O)=O)n2)c(O)s1 + chlorine, ClCl ⇌ CS(=O)(=O)c1nncc(Sc2nc(CCl)sc2O)n1 + hydrogen chloride, Cl: chlorination of a saturated carbon | -24.8
Cc1nc(Sc2cnnc(S(C)(=O)=O)n2)c(O)s1 + chlorine, ClCl ⇌ Cc1nc(Sc2cnnc(S(=O)(=O)CCl)n2)c(O)s1 + hydrogen chloride, Cl: chlorination of a saturated carbon | -21.8
COc1cc(=O)[nH]c(=O)[nH]1 + nitric acid, O[N+](=O)[O-] ⇌ COc1[nH]c(=O)[nH]c(=O)c1[N+](=O)[O-] + water, O: nitration of the aromatic ring with nitric acid | -16.1
COc1cc(=O)[nH]c(=O)[nH]1 + chlorine, ClCl ⇌ O=c1cc(OCCl)[nH]c(=O)[nH]1 + hydrogen chloride, Cl: chlorination of a saturated carbon | -27.2
COc1cc(=O)[nH]c(=O)[nH]1 + chlorine, ClCl ⇌ COc1[nH]c(=O)[nH]c(=O)c1Cl + hydrogen chloride, Cl: chlorination of the aromatic ring | -18.7
O=C(O)CCCC(F)(F)F + methane, C ⇌ CC(F)(F)F + CCCC(=O)O: exchange of groups with methane | 1.8
O=C(O)CCCC(F)(F)F + chlorine, ClCl ⇌ O=C(O)CCC(Cl)C(F)(F)F + hydrogen chloride, Cl: chlorination of a saturated carbon | -26.1
O=C(O)CCCC(F)(F)F ⇌ CCCC(F)(F)F + carbon dioxide, O=C=O: loss of carbon dioxide | -6.9
O=C(O)CCCC(F)(F)F + methanol, CO ⇌ COC(=O)CCCC(F)(F)F + water, O: esterification with methanol | -5.0
O=C(O)CCCC(F)(F)F + methane, C ⇌ acetic acid, CC(=O)O + CCCC(F)(F)F: exchange of groups with methane | 2.2
O=C(O)CCCC(F)(F)F + chlorine, ClCl ⇌ O=C(O)C(Cl)CCC(F)(F)F + hydrogen chloride, Cl: chlorination of a saturated carbon | -24.9
O=C(O)CCCC(F)(F)F + methylamine, CN ⇌ CNC(=O)CCCC(F)(F)F + water, O: condensation of the acid with methylamine | -6.4
C=CN(C)COc1ccccc1 + hydrogen, [H][H] ⇌ CCN(C)COc1ccccc1: hydrogenation of the C=C bond | -25.0
C=CN(C)COc1ccccc1 + chlorine, ClCl ⇌ C=CN(CCl)COc1ccccc1 + hydrogen chloride, Cl: chlorination of a saturated carbon | -30.9
C=CN(C)COc1ccccc1 + chlorine, ClCl ⇌ C=CN(C)COc1cccc(Cl)c1 + hydrogen chloride, Cl: chlorination of the aromatic ring | -29.4
C=CN(C)COc1ccccc1 + hydrogen bromide, Br ⇌ CN(CCBr)COc1ccccc1: addition of hydrogen bromide to the C=C bond | -11.0
C=CN(C)COc1ccccc1 + hydrogen bromide, Br ⇌ CC(Br)N(C)COc1ccccc1: addition of hydrogen bromide to the C=C bond | -18.6
C=CN(C)COc1ccccc1 + nitric acid, O[N+](=O)[O-] ⇌ C=CN(C)COc1ccc([N+](=O)[O-])cc1 + water, O: nitration of the aromatic ring with nitric acid | -31.6
C=CN(C)COc1ccccc1 + hydrogen chloride, Cl ⇌ CC(Cl)N(C)COc1ccccc1: addition of hydrogen chloride to the C=C bond | -15.7
C=CN(C)COc1ccccc1 + nitric acid, O[N+](=O)[O-] ⇌ C=CN(C)COc1ccccc1[N+](=O)[O-] + water, O: nitration of the aromatic ring with nitric acid | -25.7
CSc1cc(OC(C)=O)no1 + methane, C ⇌ ethane, CC + CSc1cc(OC=O)no1: exchange of groups with methane | 10.7
CSc1cc(OC(C)=O)no1 + hydrogen peroxide, OO ⇌ CC(=O)Oc1cc(S(C)=O)on1 + water, O: oxidation of the sulfur atom with hydrogen peroxide | -45.9
CSc1cc(OC(C)=O)no1 + chlorine, ClCl ⇌ CC(=O)Oc1cc(SCCl)on1 + hydrogen chloride, Cl: chlorination of a saturated carbon | -25.7
CSc1cc(OC(C)=O)no1 + nitric acid, O[N+](=O)[O-] ⇌ CSc1onc(OC(C)=O)c1[N+](=O)[O-] + water, O: nitration of the aromatic ring with nitric acid | -26.0
CSc1cc(OC(C)=O)no1 + chlorine, ClCl ⇌ CSc1cc(OC(=O)CCl)no1 + hydrogen chloride, Cl: chlorination of a saturated carbon | -22.3
CSc1cc(OC(C)=O)no1 + chlorine, ClCl ⇌ CSc1onc(OC(C)=O)c1Cl + hydrogen chloride, Cl: chlorination of the aromatic ring | -24.3
CSc1cc(OC(C)=O)no1 + water, O ⇌ acetic acid, CC(=O)O + CSc1cc(O)no1: hydrolysis of the C(=O)-O bond | -5.4
O=[N+]([O-])Cc1ccc(F)cc1 + nitric acid, O[N+](=O)[O-] ⇌ O=[N+]([O-])Cc1ccc(F)c([N+](=O)[O-])c1 + water, O: nitration of the aromatic ring with nitric acid | -21.7
O=[N+]([O-])Cc1ccc(F)cc1 + 3 hydrogen, [H][H] ⇌ NCc1ccc(F)cc1 + 2 water, O: reduction of the nitro group with hydrogen | -103.8
O=[N+]([O-])Cc1ccc(F)cc1 + chlorine, ClCl ⇌ O=[N+]([O-])Cc1ccc(F)cc1Cl + hydrogen chloride, Cl: chlorination of the aromatic ring | -27.3
O=[N+]([O-])Cc1ccc(F)cc1 + nitric acid, O[N+](=O)[O-] ⇌ O=[N+]([O-])Cc1ccc(F)cc1[N+](=O)[O-] + water, O: nitration of the aromatic ring with nitric acid | -25.4
O=[N+]([O-])Cc1ccc(F)cc1 + chlorine, ClCl ⇌ O=[N+]([O-])Cc1ccc(F)c(Cl)c1 + hydrogen chloride, Cl: chlorination of the aromatic ring | -26.0
O=[N+]([O-])Cc1ccc(F)cc1 + chlorine, ClCl ⇌ O=[N+]([O-])C(Cl)c1ccc(F)cc1 + hydrogen chloride, Cl: chlorination of a saturated carbon | -24.2
O=[N+]([O-])Cc1ccc(F)cc1 + methane, C ⇌ nitromethane, C[N+](=O)[O-] + Cc1ccc(F)cc1: exchange of groups with methane | 2.9
O=[N+]([O-])c1ccc(C[SiH2]O)cc1 + chlorine, ClCl ⇌ O=[N+]([O-])c1ccc(C(Cl)[SiH2]O)cc1 + hydrogen chloride, Cl: chlorination of a saturated carbon | -26.2
O=[N+]([O-])c1ccc(C[SiH2]O)cc1 + nitric acid, O[N+](=O)[O-] ⇌ O=[N+]([O-])c1ccc(C[SiH2]O)cc1[N+](=O)[O-] + water, O: nitration of the aromatic ring with nitric acid | -19.3
O=[N+]([O-])c1ccc(C[SiH2]O)cc1 + chlorine, ClCl ⇌ O=[N+]([O-])c1ccc(C[SiH2]O)cc1Cl + hydrogen chloride, Cl: chlorination of the aromatic ring | -22.1
O=[N+]([O-])c1ccc(C[SiH2]O)cc1 + 3 hydrogen, [H][H] ⇌ Nc1ccc(C[SiH2]O)cc1 + 2 water, O: reduction of the nitro group with hydrogen | -108.6
O=[N+]([O-])c1ccc(C[SiH2]O)cc1 + nitric acid, O[N+](=O)[O-] ⇌ O=[N+]([O-])c1ccc(C[SiH2]O)c([N+](=O)[O-])c1 + water, O: nitration of the aromatic ring with nitric acid | -27.1
O=[N+]([O-])c1ccc(C[SiH2]O)cc1 + chlorine, ClCl ⇌ O=[N+]([O-])c1ccc(C[SiH2]O)c(Cl)c1 + hydrogen chloride, Cl: chlorination of the aromatic ring | -28.6
O=[N+]([O-])c1ccc(C[SiH2]O)cc1 + methane, C ⇌ C[SiH2]O + Cc1ccc([N+](=O)[O-])cc1: exchange of groups with methane | 2.1